# Geometry, calculated (gas phase, Å, at the energy minimum)

## C=C/C=C(/COC)C(=O)c1cccs1, C11H12O2S

Rotational constants (GHz): 0.692, 0.474, 0.353

26
C11H12O2S
H -0.5687 -0.3588 2.8559
S -2.5617 1.3657 -1.7598
H -0.6249 -1.8868 -1.6132
C -0.0177 1.0281 -1.7077
C -0.0728 -0.6912 0.8169
H 1.8256 -3.6663 -1.1346
C -1.2880 -0.0155 0.2553
H 1.1280 -0.8267 2.5819
H -0.0917 1.6145 3.9896
H 1.4245 -2.1351 0.7127
H 1.6358 1.1939 3.9341
C -0.2875 1.7927 -2.8664
C 0.2939 -0.2334 2.1907
H -2.1076 2.5922 -3.8077
H 1.0763 2.7396 3.2592
C 0.9563 -3.2624 -1.6369
C -1.1591 0.7158 -1.0072
H 0.9654 0.7226 -1.3848
O -2.3427 -0.0552 0.8659
H 0.6853 -3.6922 -2.5892
C -1.6271 2.0410 -3.0165
C 0.8237 1.6928 3.3964
H 0.4657 2.1453 -3.5531
C 0.5819 -1.6856 0.1958
C 0.2429 -2.2693 -1.0917
O 0.6441 1.1341 2.1143

## C=C/C=C(\COC)C(=O)c1cccs1, C11H12O2S

Rotational constants (GHz): 0.987, 0.382, 0.295

26
C11H12O2S
C 0.0899 2.4845 -0.2336
C -0.1089 0.6646 2.1316
C -0.0665 0.1878 0.6956
C 0.2001 3.2731 -1.3114
H 2.9913 1.2759 2.9338
C -0.5623 -1.8816 -0.7325
C 0.0104 -1.2813 0.4854
C -1.1402 -3.5044 -2.4845
C -1.8597 -2.3446 -2.6022
H 0.2638 2.8525 -2.3067
C 0.0371 1.0390 -0.3457
H 0.0517 2.9189 0.7558
C 2.1970 0.6299 2.5722
H -1.1856 -4.3730 -3.1200
C -1.5263 -1.4092 -1.5936
H 2.4650 0.2417 1.5864
H 2.0680 -0.2153 3.2520
O 1.0236 1.4180 2.5161
H 0.1207 0.6345 -1.3483
H -2.5943 -2.1720 -3.3726
H -0.2259 -0.2012 2.7873
H -1.9911 -0.4418 -1.4848
H -0.9630 1.3270 2.2694
H 0.2351 4.3482 -1.2208
S -0.0808 -3.4786 -1.1494
O 0.5510 -1.9924 1.3204